## Calculated conformers (isolated molecules, atoms numbered as in the SMILES, hydrogens last, from a machine-learned potential, ±0.4 kJ/mol)

### S[C@@H]1CC[C@@H](S)C1

conformer: shape | energy above the lowest (kJ/mol)
1: H8-S1-C2-C3 60°; C4-C5-S6-H15 -179° | 0.0
2: H8-S1-C2-C3 -56°; C4-C5-S6-H15 -69° | 1.2
3: H8-S1-C2-C3 -57°; C4-C5-S6-H15 61° | 1.9
4: H8-S1-C2-C3 -61°; C4-C5-S6-H15 60° | 2.3
5: H8-S1-C2-C3 61°; C4-C5-S6-H15 60° | 2.8

### S[C@@H]1CC[C@H](S)C1

1: H8-S1-C2-C3 -177°; C4-C5-S6-H15 -61° | 0.0
2: H8-S1-C2-C3 -57°; C4-C5-S6-H15 -58° | 0.5
3: H8-S1-C2-C3 -177°; C4-C5-S6-H15 177° | 0.5
4: H8-S1-C2-C3 61°; C4-C5-S6-H15 -61° | 0.5
5: H8-S1-C2-C3 -177°; C4-C5-S6-H15 63° | 1.2

### S[C@@H]1CC[C@@H](c2ccccc2)C1

1: H13-S1-C2-C3 -58°; C4-C5-C6-C7 51° | 0.0
2: H13-S1-C2-C3 173°; C4-C5-C6-C7 -129° | 0.0
3: H13-S1-C2-C3 -65°; C4-C5-C6-C7 -109° | 0.5
4: H13-S1-C2-C3 61°; C4-C5-C6-C7 69° | 0.7
5: H13-S1-C2-C3 58°; C4-C5-C6-C7 52° | 1.5